**Electron affinities of radicals, computed (isolated molecules, 298.15 K, ±0.5 kcal/mol)**

| radical | anion | electron affinity (kcal/mol) |
| --- | --- | --- |
| OC[N]CCc1ccccc1 | OC[N-]CCc1ccccc1 | 33.9 |
| C#CCC[CH]C=O | C#CCC[CH-]C=O | 44.2 |
| C#CCC([NH])(O)CC=O | C#CCC([NH-])(O)CC=O | 45.5 |
| O=C(O)[C]1CN1CF | O=C(O)[C-]1CN1CF | 46.2 |
| N#CC([NH])(CC1CCC1)c1ccc(F)cc1 | N#CC([NH-])(CC1CCC1)c1ccc(F)cc1 | 48.2 |
| [O]CNCCc1ccccc1 | [O-]CNCCc1ccccc1 | 50.0 |
| O=C(O)[C]1CC(=O)N(O)C1 | O=C(O)[C-]1CC(=O)N(O)C1 | 51.9 |
| COC(=O)[CH]C#CCF | COC(=O)[CH-]C#CCF | 52.5 |
| [O]CCOc1cccc(Cc2ccccc2)c1 | [O-]CCOc1cccc(Cc2ccccc2)c1 | 58.7 |
| C#CCC(N)(O)[CH]C=O | C#CCC(N)(O)[CH-]C=O | 60.1 |
| O=C(O)C1[CH]C(=O)N(O)C1 | O=C(O)C1[CH-]C(=O)N(O)C1 | 61.1 |
| C#CCC(N)([O])CC=O | C#CCC(N)([O-])CC=O | 64.2 |
| [O]B(O)N1CCCCCC1 | [O-]B(O)N1CCCCCC1 | 67.4 |
| CN(C)CC=Cc1cccc(C([NH])=O)c1 | CN(C)CC=Cc1cccc(C([NH-])=O)c1 | 71.7 |
| [C]#CCCCC=O | [C-]#CCCCC=O | 72.0 |
| [C]#CCC(N)(O)CC=O | [C-]#CCC(N)(O)CC=O | 81.2 |
| [O]C(=O)C1CN1CF | O=C([O-])C1CN1CF | 86.9 |
| [O]C(=O)C1CC(=O)N(O)C1 | O=C([O-])C1CC(=O)N(O)C1 | 92.6 |